# Calculated tautomeric equilibria (isolated molecules, 298.15 K, from a machine-learned potential, ±0.5 kcal/mol)

tautomer A                   tautomer B                   ΔH (A to B) (kcal/mol)  ΔG (A to B) (kcal/mol)  B at equilibrium (%)
CC(=O)OC1CN1C=C(O)O          CC(=O)OC1CN1CC(=O)O          -22.0                   -22.4                   >99
C=C(O)OC1CN1C=C(O)O          CC(=O)OC1CN1CC(=O)O          -45.5                   -45.9                   >99
C=C(O)OC1CN1CC(=O)O          CC(=O)OC1CN1CC(=O)O          -25.2                   -26.3                   >99
CC(=O)N=C1OC(C)=CC1=CO       CC(=O)Nc1oc(C)cc1C=O         -9.6                    -10.5                   >99
CC(O)=Nc1oc(C)cc1C=O         CC(=O)Nc1oc(C)cc1C=O         -7.6                    -8.1                    >99
C=C(O)Nc1oc(C)cc1C=O         CC(=O)Nc1oc(C)cc1C=O         -20.5                   -21.3                   >99
C=C(O)N=C1OC(C)=CC1C=O       CC(=O)Nc1oc(C)cc1C=O         -34.3                   -35.0                   >99
OB(O)C=C(O)OC(O)=Cc1ccco1    O=C(CB(O)O)OC(=O)Cc1ccco1    -33.6                   -33.8                   >99
O=C(Cc1ccco1)OC(O)=CB(O)O    O=C(CB(O)O)OC(=O)Cc1ccco1    -15.1                   -15.2                   >99
O=C(CB(O)O)OC(O)=Cc1ccco1    O=C(CB(O)O)OC(=O)Cc1ccco1    -14.5                   -15.1                   >99
O=c1[nH]c(Br)co1             Oc1nc(Br)co1                 8.0                     8.4                     <1
CC=C1C=NC(Cc2ccccc2)=CN1     CCc1cnc(Cc2ccccc2)cn1        -20.0                   -19.3                   >99
CCC1=CNC(=Cc2ccccc2)C=N1     CCc1cnc(Cc2ccccc2)cn1        -17.1                   -17.2                   >99
C#CCCNC(=O)C(N)=[N+]([O-])O  C#CCCNC(=O)C(N)[N+](=O)[O-]  -3.7                    -4.4                    >99
C#CCCNC(O)C(=N)[N+](=O)[O-]  C#CCCNC(=O)C(N)[N+](=O)[O-]  -27.7                   -27.8                   >99
C#CCCNC(O)=C(N)[N+](=O)[O-]  C#CCCNC(=O)C(N)[N+](=O)[O-]  -7.8                    -8.9                    >99
C#CCCN=C(O)C(N)=[N+]([O-])O  C#CCCNC(=O)C(N)[N+](=O)[O-]  -15.9                   -16.7                   >99